# Computed bond strengths of CC(C)c1cocc1Cc1ccccc1 (isolated molecules, 298.15 K, ±0.6 kcal/mol)

bond,radicals formed,bond dissociation enthalpy (kcal/mol)
C-C,[CH3] (methyl radical) + C[CH]c1cocc1Cc1ccccc1,77.7
C-H,CC(C)c1cocc1[CH]c1ccccc1 + [H] (hydrogen atom),82.8
C-H,C[C](C)c1cocc1Cc1ccccc1 + [H] (hydrogen atom),88.8
C-C,[CH2]c1cocc1C(C)C + [c]1ccccc1 (phenyl radical),92.0
C-C,CC(C)c1[c]coc1 + [CH2]c1ccccc1 (benzyl radical),98.3
C-H,[CH2]C(C)c1cocc1Cc1ccccc1 + [H] (hydrogen atom),101.8
C-C,C[CH]C (isopropyl radical) + [c]1cocc1Cc1ccccc1,108.8
C-H,CC(C)c1cocc1Cc1c[c]ccc1 + [H] (hydrogen atom),112.5
C-H,CC(C)c1cocc1Cc1[c]cccc1 + [H] (hydrogen atom),112.6
C-H,CC(C)c1cocc1Cc1cc[c]cc1 + [H] (hydrogen atom),112.9
C-H,CC(C)c1[c]occ1Cc1ccccc1 + [H] (hydrogen atom),119.1
C-H,CC(C)c1co[c]c1Cc1ccccc1 + [H] (hydrogen atom),119.4